Vibrations (computed, gas phase, harmonic)

O=C(/C=C/CCO)CCl, C6H9ClO2:

Vibrational wavenumbers, cm⁻¹: 26, 54, 70, 93, 133, 196, 222, 290, 352, 376, 421, 483, 551, 662, 788, 818, 880, 893, 920, 954, 1007, 1029, 1090, 1116, 1145, 1203, 1218, 1246, 1281, 1316, 1344, 1376, 1387, 1426, 1469, 1481, 1519, 1686, 1753, 3015, 3041, 3085, 3101, 3116, 3148, 3175, 3182, 3822
Zero-point energy: 90.0 kcal/mol
Entropy at 298.15 K (vibrations below 60 cm^-1 counted as 60): 430.4 J/(mol K)
Rotational constants (GHz): 2.527, 0.546, 0.506

O=C(/C=C\CCO)CCl, C6H9ClO2:

Vibrational wavenumbers, cm⁻¹: 33, 57, 113, 133, 141, 222, 257, 348, 373, 439, 484, 495, 623, 669, 773, 810, 839, 874, 921, 958, 1007, 1018, 1105, 1118, 1136, 1204, 1237, 1271, 1278, 1284, 1357, 1386, 1446, 1461, 1468, 1494, 1528, 1671, 1733, 3013, 3051, 3074, 3084, 3112, 3152, 3174, 3184, 3754
Zero-point energy: 90.6 kcal/mol
Entropy at 298.15 K (vibrations below 60 cm^-1 counted as 60): 414.9 J/(mol K)
Rotational constants (GHz): 3.241, 0.645, 0.580